# Bond lengths and angles of CSc1c[nH]c2cc(C3CC3)ccc12 (computed, isolated molecules, atoms numbered as in the SMILES, hydrogens last)

| bond | length (Å) |
| --- | --- |
| C1-S2 | 1.809 |
| S2-C3 | 1.746 |
| C3:C4 | 1.370 |
| C4:N5 | 1.374 |
| N5:C6 | 1.376 |
| C6:C7 | 1.395 |
| C7:C8 | 1.387 |
| C8-C9 | 1.485 |
| C9-C10 | 1.509 |
| C10-C11 | 1.498 |
| C8:C12 | 1.413 |
| C12:C13 | 1.381 |
| C13:C14 | 1.400 |
| C14:C3 | 1.439 |
| C14:C6 | 1.407 |
| C11-C9 | 1.508 |

| angle | value (degrees) |
| --- | --- |
| C1-S2-C3 | 100.1 |
| S2-C3-C4 | 125.9 |
| S2-C3-C14 | 127.4 |
| C4-C3-C14 | 106.7 |
| C3-C4-N5 | 109.5 |
| C4-N5-C6 | 109.3 |
| N5-C6-C7 | 130.1 |
| N5-C6-C14 | 107.5 |
| C7-C6-C14 | 122.4 |
| C6-C7-C8 | 118.3 |
| C7-C8-C9 | 119.1 |
| C7-C8-C12 | 119.6 |
| C9-C8-C12 | 121.3 |
| C8-C9-C10 | 120.7 |